**Enthalpies of isomers (calculated, isolated molecules, 298.15 K)**

C3H6S2 (±0.15 kcal/mol)

isomer	relative enthalpy (kcal/mol)
CS/C=C/S	1.7
CS/C=C\S	0.0

C11H14NP (±0.6 kcal/mol)

isomer	relative enthalpy (kcal/mol)
CP(C)C1=C[C@@H](c2ccncc2)C1	35.4
CCc1ccc(P(C)C)cc1C#N	0.0

C16H15ClO (±0.3 kcal/mol)

isomer	relative enthalpy (kcal/mol)
COc1ccc(/C(C)=C/c2ccc(Cl)cc2)cc1	0.5
COc1ccc(/C(C)=C\c2ccc(Cl)cc2)cc1	0.0